**Calculated bonds broken and formed (isolated molecules, 298.15 K, bond dissociation enthalpies in kcal/mol, ±0.5 kcal/mol)**

C=CCC(C)CBr + Br → C=CCC(C)Br + CBr: ΔH 4.9 kcal/mol
  broken: C-C in C=CCC(C)CBr 89.8, Br-H in Br 87.2
  formed: C-Br in C=CCC(C)Br 71.5, C-H in CBr 100.6